**Enthalpies of isomers, computed (isolated molecules, 298.15 K)**

**C6H10O2 (±0.008 eV)**

isomer: ΔH relative to the lowest isomer listed (eV)
CC/C=C(/O)CC=O: 0.079
CC/C=C(\O)CC=O: 0.000

**C6H11NO (±0.016 eV)**

ON[C@H]1C[C@@H]2CC[C@@H]21: 2.753
C1C[C@H]2CO[C@H]2CN1: 0.936
C1NC[C@H]2CC[C@H]2O1: 0.761
C=C[C@H]1NCC[C@H]1O: 0.480
C1C[C@H]2OCC[C@H]2N1: 0.060
C[C@H]1NCC[C@@H]1C=O: 0.000

**C15H13NOS (±0.03 eV)**

ONc1cccc2c(Cc3ccsc3)cccc12: 1.645
COc1ccc(-c2ccc(-c3cccs3)[nH]2)cc1: 0.739
Oc1cc2ccccc2cc1CCc1cnsc1: 0.000